# Conformers of C=C[C@@H]1CCN(O)C(=O)C1 (calculated, isolated molecules, atoms numbered as in the SMILES, hydrogens last, machine-learned potential, ±0.4 kJ/mol)

conformer	shape	ΔE (kJ/mol)
1	C1-C2-C3-C4 117°; C5-N6-O7-H19 -157°; hydrogen bond O7-H···O9 1.90 Å	0.0
2	C1-C2-C3-C4 -121°; C5-N6-O7-H19 159°; hydrogen bond O7-H···O9 1.90 Å	0.9
3	C1-C2-C3-C4 2°; C5-N6-O7-H19 160°; hydrogen bond O7-H···O9 1.90 Å	2.5
4	C1-C2-C3-C4 -114°; C5-N6-O7-H19 -162°; hydrogen bond O7-H···O9 1.90 Å	4.2
5	C1-C2-C3-C4 -19°; C5-N6-O7-H19 -160°; hydrogen bond O7-H···O9 1.90 Å	7.7